Computed positions (Å), relaxed molecules. Atoms in the order of the SMILES, hydrogens last

CC[C@H]1C[C@@H]1/C=C/CC(=O)O

atom x y z
C1 0.185 3.759 -1.779
C2 -0.207 2.288 -1.743
C3 0.020 1.674 -0.388
C4 -1.026 1.822 0.673
C5 -0.782 0.470 0.035
C6 -0.135 -0.586 0.828
C7 -0.407 -1.888 0.726
C8 0.269 -2.931 1.554
C9 0.845 -4.050 0.725
O10 0.556 -4.309 -0.412
O11 1.734 -4.780 1.433
H12 -0.395 4.329 -1.055
H13 0.017 4.192 -2.765
H14 1.240 3.884 -1.533
H15 0.358 1.732 -2.496
H16 -1.263 2.180 -2.002
H17 1.048 1.688 -0.042
H18 -0.715 1.946 1.699
H19 -1.936 2.339 0.405
H20 -1.529 0.131 -0.670
H21 0.618 -0.256 1.539
H22 -1.145 -2.234 0.012
H23 -0.436 -3.407 2.243
H24 1.060 -2.505 2.169
H25 2.026 -5.487 0.844

Angles: C1–C2–C3 112°, C2–C3–C4 119°, C2–C3–C5 120°, C4–C3–C5 61°, C3–C4–C5 60°, C3–C5–C4 59°, C3–C5–C6 119°, C4–C5–C6 119°, C5–C6–C7 125°, C6–C7–C8 123°, C7–C8–C9 113°, C8–C9–O10 126°, C8–C9–O11 111°, O10–C9–O11 123°

C6=C7 E: C5 and C8 on opposite sides

C=C[C@H](OC(C)=O)S/C=C/B(O)O

atom x y z
C1 2.315 -1.345 -2.849
C2 2.195 -0.358 -1.966
C3 1.075 -0.300 -0.979
O4 0.242 0.845 -1.243
C5 -0.789 0.628 -2.096
C6 -1.570 1.889 -2.300
O7 -1.029 -0.440 -2.595
S8 1.752 -0.120 0.679
C9 0.290 -0.297 1.609
C10 0.227 -0.183 2.945
B11 -1.122 -0.380 3.685
O12 -1.255 -0.301 5.045
O13 -2.243 -0.647 2.956
H14 1.595 -2.152 -2.883
H15 3.127 -1.364 -3.560
H16 2.899 0.465 -1.941
H17 0.464 -1.198 -1.032
H18 -0.903 2.689 -2.613
H19 -2.337 1.721 -3.046
H20 -2.024 2.187 -1.357
H21 -0.605 -0.518 1.038
H22 1.139 0.047 3.489
H23 -0.433 -0.112 5.497
H24 -3.013 -0.754 3.519

Angles: C1–C2–C3 122°, C2–C3–O4 110°, C2–C3–S8 109°, O4–C3–S8 108°, C3–O4–C5 115°, O4–C5–C6 110°, O4–C5–O7 124°, C6–C5–O7 126°, C3–S8–C9 100°, S8–C9–C10 124°, C9–C10–B11 120°, C10–B11–O12 123°, C10–B11–O13 119°, O12–B11–O13 118°

C3 [C@H]: H17, O4, S8 anticlockwise seen from C2
C9=C10 E: S8 and B11 on opposite sides

CSNCC(=O)O

atom x y z
C1 1.544 1.348 0.338
S2 0.742 1.561 -1.266
N3 -0.052 0.108 -1.577
C4 -1.131 -0.272 -0.697
C5 -0.693 -1.114 0.481
O6 0.383 -1.636 0.598
O7 -1.684 -1.254 1.380
H8 2.132 2.253 0.487
H9 2.202 0.483 0.334
H10 0.823 1.264 1.147
H11 0.596 -0.655 -1.723
H12 -1.639 0.621 -0.337
H13 -1.872 -0.866 -1.240
H14 -1.351 -1.841 2.071

Angles: C1–S2–N3 106°, S2–N3–C4 118°, N3–C4–C5 114°, C4–C5–O6 125°, C4–C5–O7 111°, O6–C5–O7 123°

C[C@H](CO)c1ccc(N)cc1

atom x y z
C1 -0.951 2.098 1.525
C2 0.281 1.585 0.786
C3 0.621 2.516 -0.375
O4 1.807 2.141 -1.048
C5 0.118 0.166 0.295
C6 1.054 -0.816 0.613
C7 0.929 -2.121 0.150
C8 -0.147 -2.482 -0.658
N9 -0.251 -3.775 -1.178
C10 -1.086 -1.504 -0.994
C11 -0.951 -0.205 -0.524
H12 -1.197 1.448 2.363
H13 -0.781 3.104 1.907
H14 -1.819 2.134 0.865
H15 1.134 1.600 1.469
H16 0.790 3.526 -0.004
H17 -0.227 2.552 -1.070
H18 1.713 1.220 -1.305
H19 1.898 -0.557 1.240
H20 1.673 -2.862 0.413
H21 -1.190 -4.051 -1.413
H22 0.208 -4.479 -0.625
H23 -1.924 -1.765 -1.628
H24 -1.699 0.527 -0.802

Angles: C1–C2–C3 110°, C1–C2–C5 113°, C3–C2–C5 110°, C2–C3–O4 113°, C2–C5–C6 121°, C2–C5–C11 122°, C6–C5–C11 117°, C5–C6–C7 122°, C6–C7–C8 120°, C7–C8–N9 121°, C7–C8–C10 119°, N9–C8–C10 121°, C8–C10–C11 121°, C5–C11–C10 121°

C2 [C@H]: H15, C3, C5 anticlockwise seen from C1

CO[C@](O)(C#N)Cc1ccc(C#N)cc1

atom x y z
C1 -3.216 -0.763 0.574
O2 -2.101 -0.295 -0.183
C3 -1.645 0.971 0.174
O4 -1.252 1.046 1.514
C5 -2.734 1.977 0.023
N6 -3.580 2.741 -0.160
C7 -0.505 1.319 -0.793
C8 0.697 0.448 -0.563
C9 1.748 0.902 0.237
C10 2.851 0.098 0.489
C11 2.911 -1.180 -0.067
C12 4.046 -2.019 0.189
N13 4.961 -2.697 0.401
C14 1.868 -1.645 -0.873
C15 0.771 -0.834 -1.114
H16 -4.085 -0.126 0.409
H17 -2.980 -0.792 1.636
H18 -3.423 -1.763 0.211
H19 -0.449 0.518 1.601
H20 -0.885 1.204 -1.807
H21 -0.249 2.366 -0.638
H22 1.705 1.897 0.660
H23 3.663 0.453 1.106
H24 1.925 -2.634 -1.300
H25 -0.042 -1.195 -1.727

Angles: C1–O2–C3 115°, O2–C3–O4 113°, O2–C3–C5 110°, O2–C3–C7 107°, O4–C3–C5 105°, O4–C3–C7 113°, C5–C3–C7 109°, C3–C5–N6 177°, C3–C7–C8 111°, C7–C8–C9 120°, C7–C8–C15 121°, C9–C8–C15 119°, C8–C9–C10 121°, C9–C10–C11 120°, C10–C11–C12 120°, C10–C11–C14 120°, C12–C11–C14 120°, C11–C12–N13 180°, C11–C14–C15 120°, C8–C15–C14 121°

CN(C)/C(O)=C/C(=O)CB(O)O

atom x y z
C1 0.787 -0.112 -2.883
N2 -0.392 -0.681 -2.261
C3 -1.325 -1.388 -3.120
C4 -0.663 -0.433 -0.974
O5 -1.753 -0.986 -0.495
C6 0.145 0.359 -0.148
C7 -0.216 0.533 1.199
O8 -1.251 -0.009 1.701
C9 0.635 1.380 2.099
B10 0.939 0.696 3.499
O11 0.080 -0.183 4.066
O12 2.087 1.044 4.147
H13 0.682 0.963 -3.040
H14 0.927 -0.595 -3.845
H15 1.668 -0.298 -2.274
H16 -2.165 -1.734 -2.533
H17 -1.683 -0.725 -3.908
H18 -0.829 -2.242 -3.579
H19 -1.773 -0.702 0.490
H20 1.017 0.855 -0.533
H21 0.053 2.281 2.326
H22 1.545 1.707 1.600
H23 -0.666 -0.327 3.464
H24 2.149 0.599 4.996

Angles: C1–N2–C3 117°, C1–N2–C4 120°, C3–N2–C4 122°, N2–C4–O5 116°, N2–C4–C6 124°, O5–C4–C6 120°, C4–C6–C7 119°, C6–C7–O8 122°, C6–C7–C9 120°, O8–C7–C9 118°, C7–C9–B10 113°, C9–B10–O11 122°, C9–B10–O12 118°, O11–B10–O12 120°

C4=C6 Z: O5 and C7 on the same side